# Computed isomers of C6H13NO2S2 (gas phase, 298.15 K, from a machine-learned potential, ±2 kJ/mol)

isomer: ΔH relative to the lowest isomer listed (kJ/mol)
- CO/C(CSC)=N/C[S@@](C)=O: 156.5
- CSCNS(=O)(=O)CC1CC1: 139.6
- CSCS(=O)(=O)NCC1CC1: 138.2
- COC(=O)CSSCN(C)C: 51.5
- CS(=O)(=O)[C@@H]1CCC[C@@H](S)N1: 40.3
- CC(=O)OCSSCN(C)C: 37.4
- COCCSSCNC(C)=O: 26.8
- CN(C)CSSCCC(=O)O: 0.0